# Calculated conformers (gas phase, atoms numbered as in the SMILES, hydrogens last, ±0.4 kJ/mol)

## CC(C)(C)[C@@](N)(O)[C@@H](NC(=O)Nc1nnno1)c1ccncn1

conformer  shape                                                                                                                                                          relative energy (kJ/mol)
1          C1-C2-C5-N6 171°; C2-C5-N6-H33 164°; C2-C5-O7-H35 160°; C2-C5-C8-N9 -76°; C5-C8-N9-C10 -85°; hydrogen bond O7-H···O11 1.93 Å; hydrogen bond N9-H···N14 2.02 Å  0.0
2          C1-C2-C5-N6 -168°; C2-C5-N6-H33 -39°; C2-C5-O7-H35 87°; C2-C5-C8-N9 176°; C5-C8-N9-C10 -98°; hydrogen bond O7-H···N23 1.94 Å; hydrogen bond N9-H···N14 2.00 Å  10.8
3          C1-C2-C5-N6 177°; C2-C5-N6-H33 -52°; C2-C5-O7-H35 -78°; C2-C5-C8-N9 74°; C5-C8-N9-C10 -121°                                                                    11.2
4          C1-C2-C5-N6 178°; C2-C5-N6-H33 55°; C2-C5-O7-H35 -63°; C2-C5-C8-N9 77°; C5-C8-N9-C10 -161°; hydrogen bond N6-H···N23 2.22 Å                                    11.4
5          C1-C2-C5-N6 -170°; C2-C5-N6-H33 58°; C2-C5-O7-H35 56°; C2-C5-C8-N9 81°; C5-C8-N9-C10 -140°; hydrogen bond N6-H···N23 2.24 Å                                    24.3

## CC(C)(C)[C@@](N)(O)[C@H](NC(=O)Nc1nnno1)c1ccncn1

conformer  shape                                                                                                                                                         relative energy (kJ/mol)
1          C1-C2-C5-N6 70°; C2-C5-N6-H33 -167°; C2-C5-O7-H35 -152°; C2-C5-C8-N9 75°; C5-C8-N9-C10 91°; hydrogen bond N6-H···O11 2.16 Å; hydrogen bond N9-H···N14 2.01 Å  0.0
2          C1-C2-C5-N6 71°; C2-C5-N6-H33 73°; C2-C5-O7-H35 -161°; C2-C5-C8-N9 -57°; C5-C8-N9-C10 138°; hydrogen bond N6-H···N23 2.11 Å; hydrogen bond N9-H···N14 1.99 Å  3.8
3          C1-C2-C5-N6 -169°; C2-C5-N6-H33 -51°; C2-C5-O7-H35 176°; C2-C5-C8-N9 -67°; C5-C8-N9-C10 153°; hydrogen bond O7-H···N23 1.95 Å                                 4.2
4          C1-C2-C5-N6 -164°; C2-C5-N6-H33 38°; C2-C5-O7-H35 -149°; C2-C5-C8-N9 75°; C5-C8-N9-C10 123°; hydrogen bond N9-H···N14 2.01 Å                                  7.5
5          C1-C2-C5-N6 -54°; C2-C5-N6-H33 56°; C2-C5-O7-H35 -179°; C2-C5-C8-N9 -72°; C5-C8-N9-C10 159°; hydrogen bond O7-H···N23 2.06 Å                                  9.3